# Tautomers (computed, gas phase, 298.15 K, ±0.6 kcal/mol)

| tautomer A | tautomer B | ΔH (A to B) (kcal/mol) | ΔG (A to B) (kcal/mol) |
| --- | --- | --- | --- |
| COc1ccc2c(c1)OC(=S)C2 | COc1ccc2cc(S)oc2c1 | 0.7 | 0.2 |
| CS(=O)(=O)c1ccc2c(c1)OC(=O)C2 | CS(=O)(=O)c1ccc2cc(O)oc2c1 | 11.7 | 11.7 |
| CSc1cc2c(o1)CC(=S)C=C2 | CSc1cc2ccc(S)cc2o1 | -21.3 | -21.6 |
| CSc1ccc2cc(C(=N)O)oc2c1 | CSc1ccc2cc(C(N)=O)oc2c1 | -11.6 | -12.3 |